Tautomers, computed (isolated molecules, 298.15 K, ±2 kJ/mol)

tautomer A               tautomer B           ΔH (A to B) (kJ/mol)  ΔG (A to B) (kJ/mol)
CSc1ccnc(=NC(C)=O)[nH]1  CSc1ccnc(NC(C)=O)n1  -55                   -55
C=C(O)N=c1nccc(SC)[nH]1  CSc1ccnc(NC(C)=O)n1  -156                  -158
C=C(O)Nc1nccc(SC)n1      CSc1ccnc(NC(C)=O)n1  -72                   -74
CSc1ccnc(N=C(C)O)n1      CSc1ccnc(NC(C)=O)n1  -30                   -31
CC(O)=Nc1cocc1N(C)C      CC(=O)Nc1cocc1N(C)C  -33                   -39
C=C(O)Nc1cocc1N(C)C      CC(=O)Nc1cocc1N(C)C  -99                   -105